Enthalpies of isomers (computed, isolated molecules, 298.15 K):

**C5H6O2 (±0.17 kcal/mol)**

isomer	enthalpy above the lowest of these (kcal/mol)
C#C/C=C/OCO	0.9
C#C/C=C\OCO	0.0

**C7H14O2S2 (±0.2 kcal/mol)**

isomer	enthalpy above the lowest of these (kcal/mol)
CCO[C@H]1SCCCS[C@@H]1O	0.1
CCO[C@H]1SCCCS[C@H]1O	0.0

**C9H8N2S (±0.5 kcal/mol)**

isomer	enthalpy above the lowest of these (kcal/mol)
N#CC[C@H](C#N)Cc1cccs1	15.2
Sc1ccc(-c2ccncc2)[nH]1	4.7
c1ncc2c3c(sc2n1)CCC3	0.0

**C7H6F3NOS (±0.2 kcal/mol)**

isomer	enthalpy above the lowest of these (kcal/mol)
FC(F)(F)O[C@H]1N[C@@H]1c1cccs1	0.0
FC(F)(F)O[C@H]1N[C@H]1c1cccs1	0.0

**C10H17NO (±0.2 kcal/mol)**

isomer	enthalpy above the lowest of these (kcal/mol)
COC/C=C/C=C\C=C/N(C)C	6.3
COC/C=C/C=C/C=C\N(C)C	4.5
COC/C=C/C=C\C=C\N(C)C	1.1
COC/C=C/C=C/C=C/N(C)C	0.0

**C8H12O4 (±0.2 kcal/mol)**

isomer	enthalpy above the lowest of these (kcal/mol)
CC(=O)O/C=C\C(=O)CCCO	0.6
CC(=O)O/C=C/C(=O)CCCO	0.0